## Geometry, computed (gas phase, Å, at the energy minimum)

25
C9H14O2
H 4.0116 0.7317 -0.6128
C 0.0843 0.4678 1.0590
C -1.0532 -0.2341 0.3858
H -0.9667 1.1281 2.5638
H -0.6006 -2.1899 1.0325
H 2.0339 -0.7734 -0.3704
C 2.3337 1.7114 0.5555
H -2.8250 -0.9825 -1.8779
O -2.4760 -3.4708 -0.0885
C 1.8301 0.1757 -0.8681
H 2.3656 2.7823 0.7339
C -1.2617 -1.5529 0.4562
H -3.8314 -0.7094 -0.4617
H 2.6734 1.1905 1.4512
H 0.6578 -0.2568 1.6493
H -1.7201 0.4038 -0.1852
O -0.3967 1.5159 1.8962
C 1.0069 1.1058 0.0492
C -2.3696 -2.2662 -0.2192
H 0.4474 1.8395 -0.5348
C 3.0156 1.1549 -0.7144
C -3.3442 -1.4796 -1.0590
H 3.0233 1.8925 -1.5149
H 1.4512 -0.0249 -1.8675
H -4.0896 -2.1593 -1.4584
SMILES: CC(=O)/C=C/[C@H](O)C1CCC1

25
C9H14O2
O 0.2466 0.5989 -1.3815
H -4.2801 1.0019 1.5133
H -0.5948 -1.6888 0.5760
H 1.9456 -2.4964 -0.0294
C 1.5571 -0.2962 0.3908
C 3.5155 -0.8777 -0.2759
H 4.0316 -1.2745 0.5973
H -4.5152 2.1551 0.1724
H 1.5390 -0.5370 1.4566
O -2.1704 1.7735 -0.6279
H 1.7562 -1.4408 -1.4505
C -4.2033 1.1502 0.4362
H 4.1793 -0.9284 -1.1353
C -2.7882 0.9156 -0.0174
C -2.2082 -0.4056 0.3097
H -0.5432 1.1347 -1.5287
H 0.0542 1.2131 0.5754
C 2.1062 -1.4938 -0.4215
H -4.8622 0.4211 -0.0368
H 2.6897 1.0597 -0.8702
C 0.2202 0.2930 0.0027
C 2.8440 0.4777 0.0359
H 3.2871 1.1050 0.8065
H -2.9118 -1.1818 0.5844
C -0.8950 -0.6783 0.3180
SMILES: CC(=O)/C=C\[C@H](O)C1CCC1

32
C15H14O3
C -0.3067 -3.7201 0.4118
C 0.2394 -0.2748 -2.0921
H 1.9444 -1.3107 -2.8736
C 0.1547 3.8568 -0.6439
C 1.3173 3.8260 1.4692
C 0.9938 4.4665 0.2742
C 1.1150 -1.3475 -2.1815
C -0.0536 1.9410 0.8128
H -2.2934 0.8223 -0.1231
C -1.7965 0.8293 -1.0969
C 0.9337 -2.4693 -1.3774
C -0.1086 -3.4166 1.8781
H 1.3960 5.4460 0.0571
C -0.3740 2.5941 -0.3738
H -2.5621 0.7406 -1.8664
H -1.3152 -4.1314 0.3214
O 0.0105 -4.5582 2.5886
C -1.0022 -1.4450 -0.3987
O -1.2002 2.0908 -1.3388
H 1.9734 4.3010 2.1836
C -0.8266 -0.3212 -1.1956
H 1.0390 2.0545 2.6450
H 0.3753 -4.5239 0.1392
H -1.8147 -1.4697 0.3181
H 1.6253 -3.2990 -1.4439
H -0.4269 0.9528 1.0332
C 0.7916 2.5691 1.7272
H 0.3842 0.6067 -2.7011
H 0.1042 -4.2935 3.5123
H -0.1092 4.3398 -1.5739
C -0.1265 -2.5266 -0.4792
O -0.0814 -2.3298 2.3883
SMILES: O=C(O)Cc1cccc(COc2ccccc2)c1